Calculated deprotonation enthalpies (isolated molecules, 298.15 K, ±0.5 kcal/mol)

**CC(=O)CSSCc1ccccc1**

{"ion_formed": "CC(=O)[CH-]SSCc1ccccc1", "atom": "C", "deprotonation_enthalpy_kcal_per_mol": 346.4}
{"ion_formed": "[CH2-]C(=O)CSSCc1ccccc1", "atom": "C", "deprotonation_enthalpy_kcal_per_mol": 353.6}

**CC(=O)NCSSCN**

{"ion_formed": "CC(=O)[N-]CSSCN", "atom": "N", "deprotonation_enthalpy_kcal_per_mol": 344.4}
{"ion_formed": "[CH2-]C(=O)NCSSCN", "atom": "C", "deprotonation_enthalpy_kcal_per_mol": 362.5}

**CC(=O)OCSSCBr**

{"ion_formed": "[CH2-]C(=O)OCSSCBr", "atom": "C", "deprotonation_enthalpy_kcal_per_mol": 356.8}